## Computed bond strengths (gas phase, 298.15 K, from a machine-learned potential, ±2 kJ/mol)

### CC(NC(=O)c1ccccc1)C(F)(F)F

| bond | radicals formed | bond dissociation enthalpy (kJ/mol) |
| --- | --- | --- |
| C-F | CC(NC(=O)c1ccccc1)[C](F)F + fluorine atom ([F]) | 534.7 |
| C-H | CC(NC(=O)c1c[c]ccc1)C(F)(F)F + hydrogen atom ([H]) | 472.5 |
| C-H | CC(NC(=O)c1cc[c]cc1)C(F)(F)F + hydrogen atom ([H]) | 472.3 |
| C-H | CC(NC(=O)c1[c]cccc1)C(F)(F)F + hydrogen atom ([H]) | 463.6 |
| N-H | CC([N]C(=O)c1ccccc1)C(F)(F)F + hydrogen atom ([H]) | 447.7 |
| C-H | [CH2]C(NC(=O)c1ccccc1)C(F)(F)F + hydrogen atom ([H]) | 431.5 |
| C-C | CC(N[C]=O)C(F)(F)F + phenyl radical ([c]1ccccc1) | 427.2 |
| C-N | CC([NH])C(F)(F)F + O=[C]c1ccccc1 | 405.9 |
| C-H | C[C](NC(=O)c1ccccc1)C(F)(F)F + hydrogen atom ([H]) | 397.3 |
| C-N | C[CH]C(F)(F)F + [NH]C(=O)c1ccccc1 | 394.6 |
| C-C | C[CH]NC(=O)c1ccccc1 + F[C](F)F | 387.0 |
| C-C | methyl radical ([CH3]) + O=C(N[CH]C(F)(F)F)c1ccccc1 | 356.5 |

### CC(=O)ONCc1ccccc1

| bond | radicals formed | bond dissociation enthalpy (kJ/mol) |
| --- | --- | --- |
| C-H | CC(=O)ONCc1cc[c]cc1 + hydrogen atom ([H]) | 472.3 |
| C-H | CC(=O)ONCc1[c]cccc1 + hydrogen atom ([H]) | 471.3 |
| C-H | CC(=O)ONCc1c[c]ccc1 + hydrogen atom ([H]) | 470.9 |
| C-C | [CH2]NOC(C)=O + phenyl radical ([c]1ccccc1) | 415.3 |
| C-H | [CH2]C(=O)ONCc1ccccc1 + hydrogen atom ([H]) | 415.3 |
| C-C | methyl radical ([CH3]) + O=[C]ONCc1ccccc1 | 396.4 |
| N-H | CC(=O)O[N]Cc1ccccc1 + hydrogen atom ([H]) | 370.2 |
| C-H | CC(=O)ON[CH]c1ccccc1 + hydrogen atom ([H]) | 360.8 |
| C-O | acetyl radical (C[C]=O) + [O]NCc1ccccc1 | 292.3 |
| C-N | CC(=O)O[NH] + benzyl radical ([CH2]c1ccccc1) | 265.5 |
| N-O | CC([O])=O + [NH]Cc1ccccc1 | 241.9 |

### C#CCCOC(=O)OCCO

| bond | radicals formed | bond dissociation enthalpy (kJ/mol) |
| --- | --- | --- |
| C-H | [C]#CCCOC(=O)OCCO + hydrogen atom ([H]) | 557.6 |
| C-C | [C]#C + [CH2]COC(=O)OCCO | 524.0 |
| O-H | C#CCCOC(=O)OCC[O] + hydrogen atom ([H]) | 446.5 |
| C-O | C#CCCO[C]=O + [O]CCO | 427.5 |
| C-O | C#CCC[O] + O=[C]OCCO | 426.3 |
| C-H | C#CC[CH]OC(=O)OCCO + hydrogen atom ([H]) | 416.8 |
| C-H | C#CCCOC(=O)O[CH]CO + hydrogen atom ([H]) | 415.0 |
| C-O | C#CCCOC(=O)OC[CH2] + hydroxyl radical ([OH]) | 399.2 |
| C-H | C#CCCOC(=O)OC[CH]O + hydrogen atom ([H]) | 381.1 |
| C-O | C#CCCOC([O])=O + [CH2]CO | 380.1 |
| C-O | C#CC[CH2] + [O]C(=O)OCCO | 378.1 |
| C-H | C#C[CH]COC(=O)OCCO + hydrogen atom ([H]) | 375.7 |
| C-C | C#CCCOC(=O)O[CH2] + [CH2]O | 366.1 |
| C-C | C#C[CH2] + [CH2]OC(=O)OCCO | 330.0 |

### CO[SiH2]C

| bond | radicals formed | bond dissociation enthalpy (kJ/mol) |
| --- | --- | --- |
| O-Si | methoxy radical (C[O]) + C[SiH2] | 482.6 |
| C-H | [CH2][SiH2]OC + hydrogen atom ([H]) | 426.6 |
| C-H | [CH2]O[SiH2]C + hydrogen atom ([H]) | 404.3 |
| C-O | methyl radical ([CH3]) + C[SiH2][O] | 393.3 |
| Si-H | CO[SiH]C + hydrogen atom ([H]) | 392.3 |
| C-Si | CO[SiH2] + methyl radical ([CH3]) | 386.8 |

### CN(C)c1cccc(OC[N+](=O)[O-])c1

| bond | radicals formed | bond dissociation enthalpy (kJ/mol) |
| --- | --- | --- |
| C-H | CN(C)c1cc[c]c(OC[N+](=O)[O-])c1 + hydrogen atom ([H]) | 476.1 |
| C-H | CN(C)c1c[c]cc(OC[N+](=O)[O-])c1 + hydrogen atom ([H]) | 470.9 |
| C-H | CN(C)c1[c]ccc(OC[N+](=O)[O-])c1 + hydrogen atom ([H]) | 470.0 |
| C-H | CN(C)c1[c]c(OC[N+](=O)[O-])ccc1 + hydrogen atom ([H]) | 465.0 |
| C-O | CN(C)c1c[c]ccc1 + [O]C[N+](=O)[O-] | 425.5 |
| C-N | C[N]C + O=[N+]([O-])COc1c[c]ccc1 | 400.1 |
| C-H | CN(C)c1cccc(O[CH][N+](=O)[O-])c1 + hydrogen atom ([H]) | 392.0 |
| C-H | [CH2]N(C)c1cccc(OC[N+](=O)[O-])c1 + hydrogen atom ([H]) | 378.8 |
| C-N | methyl radical ([CH3]) + C[N]c1cccc(OC[N+](=O)[O-])c1 | 294.7 |
| C-O | CN(C)c1cccc([O])c1 + [CH2][N+](=O)[O-] | 273.7 |
| C-N | [CH2]Oc1cccc(N(C)C)c1 + O=[N+][O-] | 242.8 |

### CC#CCC(F)C#N

| bond | radicals formed | bond dissociation enthalpy (kJ/mol) |
| --- | --- | --- |
| C-C | methyl radical ([CH3]) + [C]#CCC(F)C#N | 532.0 |
| C-C | [C]#CC + [CH2]C(F)C#N | 526.1 |
| C-C | CC#CC[CH]F + [C]#N | 483.8 |
| C-F | CC#CC[CH]C#N + fluorine atom ([F]) | 424.8 |
| C-H | CC#CC[C](F)C#N + hydrogen atom ([H]) | 386.3 |
| C-H | [CH2]C#CCC(F)C#N + hydrogen atom ([H]) | 384.3 |
| C-H | CC#C[CH]C(F)C#N + hydrogen atom ([H]) | 377.0 |
| C-C | [CH2]C#CC + N#C[CH]F | 305.4 |

### CSCN(C)C=O

| bond | radicals formed | bond dissociation enthalpy (kJ/mol) |
| --- | --- | --- |
| C-N | C[N]CSC + formyl radical ([CH]=O) | 395.9 |
| C-H | [CH2]N(C=O)CSC + hydrogen atom ([H]) | 395.9 |
| C-H | [CH2]SCN(C)C=O + hydrogen atom ([H]) | 395.2 |
| C-H | CSCN(C)[C]=O + hydrogen atom ([H]) | 394.8 |
| C-N | CSC[N]C=O + methyl radical ([CH3]) | 387.4 |
| C-H | CS[CH]N(C)C=O + hydrogen atom ([H]) | 385.3 |
| C-N | [CH2]SC + C[N]C=O | 364.6 |
| C-S | methyl radical ([CH3]) + CN(C=O)C[S] | 315.0 |
| C-S | C[S] + [CH2]N(C)C=O | 282.0 |

### CC#Cc1ccc(CCO)cc1

| bond | radicals formed | bond dissociation enthalpy (kJ/mol) |
| --- | --- | --- |
| C-C | [C]#CC + OCCc1cc[c]cc1 | 585.0 |
| C-C | methyl radical ([CH3]) + [C]#Cc1ccc(CCO)cc1 | 515.5 |
| C-H | CC#Cc1[c]cc(CCO)cc1 + hydrogen atom ([H]) | 475.7 |
| C-H | CC#Cc1c[c]c(CCO)cc1 + hydrogen atom ([H]) | 471.9 |
| O-H | CC#Cc1ccc(CC[O])cc1 + hydrogen atom ([H]) | 442.7 |
| C-C | CC#Cc1cc[c]cc1 + [CH2]CO | 436.9 |
| C-O | [CH2]Cc1ccc(C#CC)cc1 + hydroxyl radical ([OH]) | 400.2 |
| C-H | CC#Cc1ccc(C[CH]O)cc1 + hydrogen atom ([H]) | 399.1 |
| C-H | CC#Cc1ccc([CH]CO)cc1 + hydrogen atom ([H]) | 373.9 |
| C-H | [CH2]C#Cc1ccc(CCO)cc1 + hydrogen atom ([H]) | 369.6 |
| C-C | [CH2]c1ccc(C#CC)cc1 + [CH2]O | 311.6 |